Enthalpies of isomers (computed, isolated molecules, 298.15 K):

**C6H10O2 (±0.008 eV)**

isomer,relative enthalpy (eV)
CC/C=C/CC(=O)O,0.000
CC/C=C\CC(=O)O,0.067

**C9H7ClO2 (±0.01 eV)**

isomer,relative enthalpy (eV)
O=C(O)/C=C/c1cccc(Cl)c1,0.000
O=C(O)/C=C\c1cccc(Cl)c1,0.227

**C15H25N7O2 (±0.015 eV)**

isomer,relative enthalpy (eV)
CNCN(c1ccncn1)[C@@H]1CN[C@@H]2CNCCC[C@@H]2[C@@H]1[N+](=O)[O-],0.398
CNCN(c1ccncn1)[C@@H]1CN[C@H]2CNCCC[C@@H]2[C@H]1[N+](=O)[O-],0.000
CNCN(c1ccncn1)[C@@H]1CN[C@H]2CNCCC[C@@H]2[C@@H]1[N+](=O)[O-],0.200
CNCN(c1ccncn1)[C@@H]1CN[C@@H]2CNCCC[C@@H]2[C@H]1[N+](=O)[O-],0.066

**C6H9F3N2 (±0.02 eV)**

isomer,relative enthalpy (eV)
CN(C)[C@@H](C#N)CC(F)(F)F,0.572
C[C@@H](C=[N+]=[N-])CCC(F)(F)F,1.340
CN(C)/N=C/C=C/C(F)(F)F,1.762
CC[C@@](N)(C#N)CC(F)(F)F,0.000